Bonds broken and formed (calculated, isolated molecules, 298.15 K, bond dissociation enthalpies in kJ/mol, ±2 kJ/mol)

CCC=NCNC(C)=O + Br -> CBr + CCC=NCNC=O
Broken: C-C in CCC=NCNC(C)=O 370.6, Br-H in Br 364.7
Formed: C-Br in CBr 293.5, C-H in CCC=NCNC=O 394.7
ΔH = 735.3 - 688.2 = 47.1 kJ/mol

CC(C)CN(C)C(=O)CC(C)(C)C + Cl -> CC(C)CN(CCl)C(=O)CC(C)(C)C + [H][H]
Broken: C-H in CC(C)CN(C)C(=O)CC(C)(C)C 382.7, Cl-H in Cl 431.1
Formed: C-Cl in CC(C)CN(CCl)C(=O)CC(C)(C)C 325.4, H-H in [H][H] 435.4
ΔH = 813.8 - 760.8 = 53.0 kJ/mol